## Reaction enthalpies from bond strengths, computed (gas phase, 298.15 K, bond dissociation enthalpies in kJ/mol, ±1.9 kJ/mol)

CC1C(=O)NC1CF + S (hydrogen sulfide) -> CC1C(=O)NC1S + CF (fluoromethane); broken C-C in CC1C(=O)NC1CF 381.5, S-H in S (hydrogen sulfide) 380.5; formed C-S in CC1C(=O)NC1S 310.1, C-H in CF (fluoromethane) 422.7; ΔH 762.0 - 732.8 = 29.2 kJ/mol

CC1CNC1=O + S (hydrogen sulfide) -> CS (methanethiol) + O=C1CCN1; broken C-C in CC1CNC1=O 381.2, S-H in S (hydrogen sulfide) 380.5; formed C-S in CS (methanethiol) 311.1, C-H in O=C1CCN1 423.0; ΔH 761.7 - 734.1 = 27.6 kJ/mol

CC1NC(=O)C1CF + [H][H] (hydrogen) -> O=C1NCC1CF + C (methane); broken C-C in CC1NC(=O)C1CF 379.3, H-H in [H][H] (hydrogen) 435.4; formed C-H in O=C1NCC1CF 412.5, C-H in C (methane) 438.0; ΔH 814.7 - 850.5 = -35.8 kJ/mol